# Conformers (computed, gas phase, atoms numbered as in the SMILES, hydrogens last, from a machine-learned potential, ±0.1 kcal/mol)

## C[Si](C)(COC(F)(F)F)c1cccc2nnncc12

| conformer | shape | energy above the lowest (kcal/mol) |
| --- | --- | --- |
| 1 | C1-Si2-C4-O5 -54°; Si2-C4-O5-C6 180°; C4-O5-C6-F7 180°; C1-Si2-C10-C11 115° | 0.00 |
| 2 | C1-Si2-C4-O5 173°; Si2-C4-O5-C6 178°; C4-O5-C6-F7 -61°; C1-Si2-C10-C11 3° | 0.14 |
| 3 | C1-Si2-C4-O5 -60°; Si2-C4-O5-C6 178°; C4-O5-C6-F7 59°; C1-Si2-C10-C11 -1° | 0.35 |
| 4 | C1-Si2-C4-O5 61°; Si2-C4-O5-C6 -179°; C4-O5-C6-F7 60°; C1-Si2-C10-C11 117° | 0.53 |

## C[Si](C)(COC(F)(F)F)c1n[nH]c(F)n1

| conformer | shape | energy above the lowest (kcal/mol) |
| --- | --- | --- |
| 1 | C1-Si2-C4-O5 -63°; Si2-C4-O5-C6 180°; C4-O5-C6-F7 180°; C1-Si2-C10-N11 -118° | 0.00 |
| 2 | C1-Si2-C4-O5 -60°; Si2-C4-O5-C6 180°; C4-O5-C6-F7 -60°; C1-Si2-C10-N11 114° | 0.01 |
| 3 | C1-Si2-C4-O5 53°; Si2-C4-O5-C6 175°; C4-O5-C6-F7 180°; C1-Si2-C10-N11 8° | 0.22 |
| 4 | C1-Si2-C4-O5 170°; Si2-C4-O5-C6 175°; C4-O5-C6-F7 179°; C1-Si2-C10-N11 100° | 0.54 |

## C[Si](C)(COC(F)(F)F)c1ncc(OC(F)(F)F)o1

| conformer | shape | energy above the lowest (kcal/mol) |
| --- | --- | --- |
| 1 | C1-Si2-C4-O5 -64°; Si2-C4-O5-C6 179°; C4-O5-C6-F7 -61°; C1-Si2-C10-N11 -125°; C12-C13-O14-C15 -1° | 0.00 |
| 2 | C1-Si2-C4-O5 54°; Si2-C4-O5-C6 176°; C4-O5-C6-F7 179°; C1-Si2-C10-N11 153°; C12-C13-O14-C15 -6° | 0.49 |
| 3 | C1-Si2-C4-O5 49°; Si2-C4-O5-C6 176°; C4-O5-C6-F7 59°; C1-Si2-C10-N11 -171°; C12-C13-O14-C15 -5° | 0.56 |

## C[Si](C)(CO[C@@H]1CO[C@@H]2NCS[C@H]12)c1cc(NO)nnc1F

| conformer | shape | energy above the lowest (kcal/mol) |
| --- | --- | --- |
| 1 | C1-Si2-C4-O5 -52°; Si2-C4-O5-C6 -105°; C4-O5-C6-C7 -82°; C1-Si2-C14-C15 25°; C15-C16-N17-O18 -33° | 0.00 |
| 2 | C1-Si2-C4-O5 55°; Si2-C4-O5-C6 175°; C4-O5-C6-C7 -70°; C1-Si2-C14-C15 -119°; C15-C16-N17-O18 34° | 0.34 |
| 3 | C1-Si2-C4-O5 -62°; Si2-C4-O5-C6 176°; C4-O5-C6-C7 -68°; C1-Si2-C14-C15 119°; C15-C16-N17-O18 -39° | 1.21 |
| 4 | C1-Si2-C4-O5 61°; Si2-C4-O5-C6 -172°; C4-O5-C6-C7 -81°; C1-Si2-C14-C15 119°; C15-C16-N17-O18 -38° | 2.34 |